Vibrations, computed (gas phase, harmonic)

CCCC(=O)c1c(N(C#N)C=O)cc(C#N)c(OC)c1C(=O)O, C15H13N3O5

Frequencies (harmonic, cm-1): 24, 38, 42, 44, 53, 62, 69, 82, 118, 128, 132, 137, 138, 150, 164, 174, 194, 210, 235, 259, 271, 284, 312, 322, 352, 369, 377, 392, 405, 454, 488, 491, 520, 534, 558, 594, 621, 652, 692, 703, 726, 737, 788, 811, 829, 835, 884, 897, 911, 926, 945, 1013, 1024, 1069, 1078, 1100, 1132, 1167, 1181, 1191, 1216, 1234, 1250, 1254, 1278, 1294, 1308, 1346, 1381, 1396, 1405, 1422, 1424, 1444, 1445, 1484, 1491, 1504, 1506, 1511, 1512, 1514, 1605, 1642, 1761, 1798, 1801, 2286, 2299, 3018, 3044, 3051, 3054, 3060, 3073, 3095, 3119, 3134, 3134, 3176, 3203, 3757
Zero-point energy: 165.6 kcal/mol
Entropy at 298.15 K (vibrations below 60 cm^-1 counted as 60): 678.7 J/(mol K)
Rotational constants (GHz): 0.324, 0.232, 0.153

CCCC(=O)c1cn[nH]n1, C6H9N3O

Frequencies (harmonic, cm-1): 50, 55, 101, 104, 199, 233, 248, 318, 373, 513, 545, 568, 698, 725, 756, 780, 880, 901, 910, 983, 995, 1057, 1069, 1116, 1141, 1157, 1224, 1238, 1255, 1318, 1329, 1370, 1408, 1415, 1421, 1455, 1498, 1501, 1510, 1516, 1554, 1751, 3032, 3035, 3058, 3064, 3091, 3114, 3118, 3292, 3673
Zero-point energy: 96.8 kcal/mol
Entropy at 298.15 K (vibrations below 60 cm^-1 counted as 60): 411.6 J/(mol K)
Rotational constants (GHz): 3.676, 0.670, 0.572

CCCC(=O)c1cnn(CCCO)c1, C10H16N2O2

Frequencies (harmonic, cm-1): 27, 30, 42, 56, 103, 105, 133, 183, 184, 213, 262, 282, 290, 294, 376, 392, 429, 506, 532, 554, 652, 671, 689, 708, 809, 820, 855, 876, 887, 894, 910, 967, 972, 1000, 1056, 1066, 1071, 1091, 1099, 1117, 1134, 1169, 1212, 1226, 1250, 1252, 1267, 1304, 1325, 1354, 1370, 1383, 1393, 1400, 1413, 1417, 1437, 1460, 1461, 1476, 1489, 1495, 1506, 1516, 1518, 1532, 1589, 1732, 3018, 3023, 3036, 3050, 3053, 3064, 3067, 3089, 3093, 3112, 3112, 3130, 3150, 3248, 3274, 3859
Zero-point energy: 161.1 kcal/mol
Entropy at 298.15 K (vibrations below 60 cm^-1 counted as 60): 512.7 J/(mol K)
Rotational constants (GHz): 1.627, 0.296, 0.272